**Reaction thermochemistry (computed, isolated molecules, 298.15 K, from a machine-learned potential, ±1.9 kJ/mol)**

| reaction | ΔH (kJ/mol) | Gibbs energy of reaction (kJ/mol) |
| --- | --- | --- |
| CPC(N)=O + water, O = CPC(=O)O + ammonia, N | 5 | 7 |
| CPC(N)=O + chlorine, ClCl = NC(=O)PCCl + hydrogen chloride, Cl | -102 | -101 |
| CPC1CC1 + hydrogen, [H][H] = CCCPC | -147 | -115 |
| CPC1CC1 + chlorine, ClCl = CPC1CC1Cl + hydrogen chloride, Cl | -117 | -116 |
| CPC1CC1 + chlorine, ClCl = ClCPC1CC1 + hydrogen chloride, Cl | -112 | -110 |
| CPC1CC1 + hydrogen, [H][H] = CPC(C)C | -151 | -117 |